**Enthalpies of isomers of C7H12O3, calculated (isolated molecules, 298.15 K, ±1.9 kJ/mol)**

isomer,relative enthalpy (kJ/mol)
C=C(C)C[C@H](O)OC(C)=O,0
CC(C)C(=O)C(=O)CCO,39
CC(=O)CC1(C)OCCO1,52
CO[C@H]1CO[C@@H](C(C)=O)C1,93
O=C(CO)[C@H](O)C1CCC1,110
C=CCOCOCC(C)=O,162